**Calculated deprotonation enthalpies (isolated molecules, 298.15 K, ±0.5 kcal/mol)**

N#CCNC(=O)OCC=O:

ion formed	atom	deprotonation enthalpy (kcal/mol)
N#CC[N-]C(=O)OCC=O	N	336.4
N#CCNC(=O)O[CH-]C=O	C	339.7
N#C[CH-]NC(=O)OCC=O	C	357.3

COC(=O)C1CCOC1=O:

ion formed	atom	deprotonation enthalpy (kcal/mol)
COC(=O)[C-]1CCOC1=O	C	344.1